Binding of pairs of molecules (calculated, isolated molecules, best geometry found, against the relaxed molecules far apart, ±0.4 kJ/mol)

{"pair": "C/C=C/C#N with Oc1ccccc1", "interaction_energy_kj_per_mol": -34.5}
{"pair": "C1=COC=CC1 with CS", "interaction_energy_kj_per_mol": -13.8}